## Bond strengths of CS(=O)(=O)c1cccc(C2CC2)c1, computed (isolated molecules, 298.15 K, ±2 kJ/mol)

bond,radicals formed,bond dissociation enthalpy (kJ/mol)
C-S,methyl radical ([CH3]) + O=[S](=O)c1cccc(C2CC2)c1,300.5
C-S,C[S](=O)=O + [c]1cccc(C2CC2)c1,349.2
C-C,CS(=O)(=O)c1c[c]ccc1 + [CH]1CC1,475.8
C-H,[CH2]S(=O)(=O)c1cccc(C2CC2)c1 + hydrogen atom ([H]),436.3
C-H,CS(=O)(=O)c1[c]ccc(C2CC2)c1 + hydrogen atom ([H]),480.4
C-H,CS(=O)(=O)c1c[c]cc(C2CC2)c1 + hydrogen atom ([H]),472.8
C-H,CS(=O)(=O)c1cc[c]c(C2CC2)c1 + hydrogen atom ([H]),471.0
C-H,CS(=O)(=O)c1cccc([C]2CC2)c1 + hydrogen atom ([H]),410.4
C-H,CS(=O)(=O)c1cccc(C2[CH]C2)c1 + hydrogen atom ([H]),453.5
C-H,CS(=O)(=O)c1[c]c(C2CC2)ccc1 + hydrogen atom ([H]),476.3